Conformers, calculated (isolated molecules, atoms numbered as in the SMILES, hydrogens last, from a machine-learned potential, ±0.4 kJ/mol)

CC(=O)Nc1nc(C(=O)O)cnc1B(O)O:

| conformer | shape | energy above the lowest (kJ/mol) |
| --- | --- | --- |
| 1 | C1-C2-N4-C5 179°; C2-N4-C5-N6 -1°; N6-C7-C8-O9 -180°; C7-C8-O10-H21 0°; N12-C13-B14-O15 0°; hydrogen bond N4-H···O16 1.97 Å; hydrogen bond O10-H···N6 1.99 Å; hydrogen bond O15-H···N12 2.22 Å | 0.00 |
| 2 | C1-C2-N4-C5 -179°; C2-N4-C5-N6 31°; N6-C7-C8-O9 -178°; C7-C8-O10-H21 -180°; N12-C13-B14-O15 177°; hydrogen bond N4-H···O15 2.00 Å; hydrogen bond O16-H···N12 2.21 Å | 21.71 |
| 3 | C1-C2-N4-C5 -178°; C2-N4-C5-N6 -23°; N6-C7-C8-O9 177°; C7-C8-O10-H21 180°; N12-C13-B14-O15 -178°; hydrogen bond N4-H···O15 1.98 Å; hydrogen bond O16-H···N12 2.21 Å | 21.81 |
| 4 | C1-C2-N4-C5 179°; C2-N4-C5-N6 29°; N6-C7-C8-O9 7°; C7-C8-O10-H21 -180°; N12-C13-B14-O15 177°; hydrogen bond N4-H···O15 2.00 Å; hydrogen bond O16-H···N12 2.21 Å | 28.18 |
| 5 | C1-C2-N4-C5 0°; C2-N4-C5-N6 0°; N6-C7-C8-O9 180°; C7-C8-O10-H21 0°; N12-C13-B14-O15 179°; hydrogen bond N4-H···O15 1.91 Å; hydrogen bond O10-H···N6 2.00 Å | 37.04 |

CC(=O)Nc1nc(C(F)(F)F)c2c([N+](=O)[O-])nnnc2n1:

| conformer | shape | energy above the lowest (kJ/mol) |
| --- | --- | --- |
| 1 | C1-C2-N4-C5 -2°; C2-N4-C5-N6 -179°; N6-C7-C8-F9 -90°; C12-C13-N14-O15 -54° | 0.00 |
| 2 | C1-C2-N4-C5 0°; C2-N4-C5-N6 1°; N6-C7-C8-F9 -88°; C12-C13-N14-O15 129° | 4.36 |
| 3 | C1-C2-N4-C5 176°; C2-N4-C5-N6 -17°; N6-C7-C8-F9 -33°; C12-C13-N14-O15 -131° | 15.97 |

CC(=O)Nc1nc([C@](N)(OC(=O)c2cccnn2)B(O)O)n[nH]1:

| conformer | shape | energy above the lowest (kJ/mol) |
| --- | --- | --- |
| 1 | C1-C2-N4-C5 -180°; C2-N4-C5-N6 -180°; N6-C7-C8-N9 -104°; C7-C8-N9-H28 180°; C7-C8-O10-C11 -75°; hydrogen bond O20-H···N6 1.91 Å; hydrogen bond N23-H···O3 2.10 Å | 0.00 |
| 2 | C1-C2-N4-C5 180°; C2-N4-C5-N6 -180°; N6-C7-C8-N9 27°; C7-C8-N9-H28 -43°; C7-C8-O10-C11 -174°; hydrogen bond O20-H···N9 2.27 Å; hydrogen bond N23-H···O3 2.09 Å | 3.17 |
| 3 | C1-C2-N4-C5 -177°; C2-N4-C5-N6 179°; N6-C7-C8-N9 -16°; C7-C8-N9-H28 -27°; C7-C8-O10-C11 61°; hydrogen bond N23-H···O3 2.11 Å | 8.91 |
| 4 | C1-C2-N4-C5 178°; C2-N4-C5-N6 -180°; N6-C7-C8-N9 -178°; C7-C8-N9-H28 -39°; C7-C8-O10-C11 -147°; hydrogen bond O20-H···N6 2.05 Å; hydrogen bond N23-H···O3 2.10 Å | 23.18 |

CC(=O)Nc1nc(/C=N/O)cnc1C(=O)Oc1ccccn1:

| conformer | shape | energy above the lowest (kJ/mol) |
| --- | --- | --- |
| 1 | C1-C2-N4-C5 0°; C2-N4-C5-N6 1°; N6-C7-C8-N9 -180°; C8-N9-O10-H28 180°; N12-C13-C14-O15 179°; hydrogen bond N4-H···O15 1.87 Å | 0.00 |
| 2 | C1-C2-N4-C5 -2°; C2-N4-C5-N6 -5°; N6-C7-C8-N9 -179°; C8-N9-O10-H28 -180°; N12-C13-C14-O15 -175°; hydrogen bond N4-H···O15 1.88 Å | 0.07 |
| 3 | C1-C2-N4-C5 -6°; C2-N4-C5-N6 -10°; N6-C7-C8-N9 -179°; C8-N9-O10-H28 -180°; N12-C13-C14-O15 -156°; hydrogen bond N4-H···O15 1.94 Å | 3.33 |
| 4 | C1-C2-N4-C5 177°; C2-N4-C5-N6 1°; N6-C7-C8-N9 -180°; C8-N9-O10-H28 -180°; N12-C13-C14-O15 177°; hydrogen bond N4-H···O15 1.85 Å | 6.56 |
| 5 | C1-C2-N4-C5 -173°; C2-N4-C5-N6 141°; N6-C7-C8-N9 178°; C8-N9-O10-H28 180°; N12-C13-C14-O15 -39° | 8.41 |

CC(=O)Nc1nc(C=O)c(S)nc1OC(F)(F)F:

| conformer | shape | energy above the lowest (kJ/mol) |
| --- | --- | --- |
| 1 | C1-C2-N4-C5 1°; C2-N4-C5-N6 1°; N6-C7-C8-O9 180°; C7-C10-S11-H24 0°; N12-C13-O14-C15 1° | 0.00 |
| 2 | C1-C2-N4-C5 0°; C2-N4-C5-N6 -1°; N6-C7-C8-O9 180°; C7-C10-S11-H24 -180°; N12-C13-O14-C15 2° | 2.51 |
| 3 | C1-C2-N4-C5 -179°; C2-N4-C5-N6 18°; N6-C7-C8-O9 180°; C7-C10-S11-H24 0°; N12-C13-O14-C15 1° | 10.07 |
| 4 | C1-C2-N4-C5 180°; C2-N4-C5-N6 19°; N6-C7-C8-O9 180°; C7-C10-S11-H24 180°; N12-C13-O14-C15 -1° | 13.49 |
| 5 | C1-C2-N4-C5 0°; C2-N4-C5-N6 0°; N6-C7-C8-O9 0°; C7-C10-S11-H24 -180°; N12-C13-O14-C15 0° | 18.06 |

CC(=O)Nc1nc(CC(=O)c2nnon2)n(C(C)(C)C)c1C(C)=O:

| conformer | shape | energy above the lowest (kJ/mol) |
| --- | --- | --- |
| 1 | C1-C2-N4-C5 163°; C2-N4-C5-N6 -127°; N6-C7-C8-C9 11°; C7-C8-C9-O10 -114°; C8-C9-C11-N12 -164° | 0.00 |
| 2 | C1-C2-N4-C5 162°; C2-N4-C5-N6 -130°; N6-C7-C8-C9 -92°; C7-C8-C9-O10 -4°; C8-C9-C11-N12 -177° | 5.21 |
| 3 | C1-C2-N4-C5 -164°; C2-N4-C5-N6 131°; N6-C7-C8-C9 -98°; C7-C8-C9-O10 -102°; C8-C9-C11-N12 -160° | 7.61 |
| 4 | C1-C2-N4-C5 165°; C2-N4-C5-N6 -131°; N6-C7-C8-C9 -18°; C7-C8-C9-O10 120°; C8-C9-C11-N12 -13° | 11.79 |
| 5 | C1-C2-N4-C5 3°; C2-N4-C5-N6 11°; N6-C7-C8-C9 105°; C7-C8-C9-O10 2°; C8-C9-C11-N12 178° | 12.76 |